## Geometry and vibrations, calculated (gas phase, Å, at the energy minimum)

### O=CCc1cnc[nH]1, C5H6N2O

14
O=CCc1cnc[nH]1 C5H6N2O
O 0.47 -1.06 -2.20
C 1.11 -1.45 -1.25
C 0.86 -1.06 0.18
C 0.00 0.14 0.41
C -0.07 1.00 1.47
N -1.06 1.93 1.27
C -1.57 1.64 0.09
N -0.98 0.56 -0.46
H 1.92 -2.19 -1.39
H 1.83 -0.92 0.67
H 0.43 -1.96 0.64
H 0.52 0.99 2.36
H -2.36 2.18 -0.40
H -1.09 0.19 -1.39

Frequencies (harmonic, cm-1): 51, 129, 182, 255, 318, 577, 591, 652, 698, 715, 819, 832, 848, 932, 944, 1024, 1044, 1118, 1144, 1230, 1258, 1271, 1359, 1387, 1428, 1443, 1458, 1512, 1618, 1776, 2952, 2996, 3080, 3252, 3264, 3646
Zero-point energy: 2.963 eV
Entropy at 298.15 K (vibrations below 60 cm^-1 counted as 60): 350.8 J/(mol K)
Rotational constants (GHz): 5.480, 1.489, 1.196

### O=CCn1nnnc1B(O)O, C3H5BN4O3

16
O=CCn1nnnc1B(O)O C3H5BN4O3
O 0.94 2.56 1.90
C 0.69 1.44 1.55
C -0.71 1.04 1.09
N -0.78 -0.35 0.68
N -1.38 -1.26 1.45
N -1.26 -2.40 0.85
N -0.57 -2.25 -0.30
C -0.27 -0.96 -0.40
B 0.54 -0.35 -1.59
O 0.92 -1.14 -2.62
O 0.85 0.97 -1.54
H 1.44 0.63 1.56
H -1.41 1.18 1.90
H -0.99 1.68 0.26
H 0.63 -2.05 -2.50
H 1.35 1.26 -2.30

Frequencies (harmonic, cm-1): 31, 59, 84, 115, 148, 165, 278, 332, 373, 415, 493, 553, 598, 631, 648, 718, 723, 759, 817, 1011, 1018, 1033, 1044, 1056, 1101, 1156, 1207, 1267, 1323, 1347, 1372, 1411, 1444, 1451, 1498, 1564, 1798, 2944, 3094, 3156, 3821, 3850
Zero-point energy: 2.970 eV
Entropy at 298.15 K (vibrations below 60 cm^-1 counted as 60): 424.1 J/(mol K)
Rotational constants (GHz): 1.397, 1.019, 0.621